Conformers, computed (isolated molecules, atoms numbered as in the SMILES, hydrogens last, from a machine-learned potential, ±0.1 kcal/mol)

**COC[C@@H]1O[C@@H]1[SiH3]**

{"conformer": "1", "shape": "C1-O2-C3-C4 -94°; O2-C3-C4-O5 45°", "energy_above_the_lowest_kcal_per_mol": 0.00}
{"conformer": "2", "shape": "C1-O2-C3-C4 179°; O2-C3-C4-O5 139°", "energy_above_the_lowest_kcal_per_mol": 0.67}
{"conformer": "3", "shape": "C1-O2-C3-C4 70°; O2-C3-C4-O5 -89°", "energy_above_the_lowest_kcal_per_mol": 0.79}
{"conformer": "4", "shape": "C1-O2-C3-C4 171°; O2-C3-C4-O5 46°", "energy_above_the_lowest_kcal_per_mol": 0.82}
{"conformer": "5", "shape": "C1-O2-C3-C4 178°; O2-C3-C4-O5 -89°", "energy_above_the_lowest_kcal_per_mol": 1.28}

17
COC[C@@H]1O[C@@H]1[SiH3] conformer 1, 0.00 kcal/mol
C 0.595 0.337 1.954
O 0.046 0.944 0.793
C -1.270 0.525 0.517
C -1.299 -0.633 -0.443
O -0.375 -1.681 -0.207
C -0.211 -0.861 -1.403
Si 1.344 0.194 -1.538
H 0.024 0.631 2.838
H 0.605 -0.748 1.863
H 1.612 0.705 2.047
H -1.793 0.261 1.441
H -1.795 1.367 0.061
H -2.296 -0.968 -0.716
H -0.500 -1.402 -2.300
H 2.272 -0.041 -0.422
H 1.028 1.623 -1.705
H 2.012 -0.252 -2.783

17
COC[C@@H]1O[C@@H]1[SiH3] conformer 2, 0.67 kcal/mol
C 1.245 -0.706 -2.080
O 0.173 -0.704 -1.163
C -0.288 0.606 -0.915
C -1.441 0.514 0.040
O -1.491 1.504 1.060
C -1.231 0.125 1.441
Si 0.440 -0.276 2.183
H 0.942 -0.280 -3.041
H 2.092 -0.132 -1.692
H 1.546 -1.739 -2.223
H 0.501 1.220 -0.469
H -0.600 1.082 -1.852
H -2.406 0.282 -0.397
H -2.092 -0.336 1.918
H 1.533 0.300 1.383
H 0.579 -1.742 2.259
H 0.497 0.281 3.549

17
COC[C@@H]1O[C@@H]1[SiH3] conformer 3, 0.79 kcal/mol
C 2.167 1.446 0.453
O 1.777 1.096 -0.862
C 0.745 0.137 -0.878
C -0.561 0.694 -0.391
O -0.836 0.612 1.006
C -1.670 -0.146 0.093
Si -1.649 -2.009 0.278
H 1.360 1.939 0.998
H 3.010 2.124 0.360
H 2.474 0.559 1.015
H 0.637 -0.172 -1.918
H 1.019 -0.735 -0.275
H -0.825 1.652 -0.827
H -2.655 0.299 -0.031
H -2.503 -2.374 1.423
H -2.207 -2.613 -0.948
H -0.283 -2.507 0.505

17
COC[C@@H]1O[C@@H]1[SiH3] conformer 4, 0.82 kcal/mol
C 1.249 1.924 -0.053
O 0.470 0.807 0.308
C -0.893 0.987 0.029
C -1.603 -0.317 0.233
O -1.309 -1.034 1.414
C -0.907 -1.608 0.137
Si 0.932 -1.833 -0.201
H 1.183 2.118 -1.128
H 2.278 1.696 0.209
H 0.928 2.817 0.490
H -1.320 1.757 0.683
H -1.038 1.307 -1.011
H -2.659 -0.289 -0.023
H -1.542 -2.444 -0.145
H 1.346 -1.152 -1.443
H 1.110 -3.286 -0.439
H 1.775 -1.451 0.939

**COC[C@@H]1O[C@@H]1[Si](C)(C)C**

{"conformer": "1", "shape": "C1-O2-C3-C4 175°; O2-C3-C4-O5 139°; O5-C6-Si7-C8 -162°", "energy_above_the_lowest_kcal_per_mol": 0.00}
{"conformer": "2", "shape": "C1-O2-C3-C4 69°; O2-C3-C4-O5 -87°; O5-C6-Si7-C8 -127°", "energy_above_the_lowest_kcal_per_mol": 0.31}
{"conformer": "3", "shape": "C1-O2-C3-C4 -89°; O2-C3-C4-O5 35°; O5-C6-Si7-C8 -117°", "energy_above_the_lowest_kcal_per_mol": 0.77}
{"conformer": "4", "shape": "C1-O2-C3-C4 66°; O2-C3-C4-O5 128°; O5-C6-Si7-C8 -162°", "energy_above_the_lowest_kcal_per_mol": 0.77}
{"conformer": "5", "shape": "C1-O2-C3-C4 178°; O2-C3-C4-O5 -92°; O5-C6-Si7-C8 -162°", "energy_above_the_lowest_kcal_per_mol": 0.94}

**COC[C@@H]1O[C@H]1[Si](C)(C)C**

{"conformer": "1", "shape": "C1-O2-C3-C4 68°; O2-C3-C4-O5 -89°; O5-C6-Si7-C8 -70°", "energy_above_the_lowest_kcal_per_mol": 0.00}
{"conformer": "2", "shape": "C1-O2-C3-C4 177°; O2-C3-C4-O5 161°; O5-C6-Si7-C8 -70°", "energy_above_the_lowest_kcal_per_mol": 0.56}
{"conformer": "3", "shape": "C1-O2-C3-C4 180°; O2-C3-C4-O5 -87°; O5-C6-Si7-C8 49°", "energy_above_the_lowest_kcal_per_mol": 0.70}
{"conformer": "4", "shape": "C1-O2-C3-C4 -71°; O2-C3-C4-O5 167°; O5-C6-Si7-C8 -73°", "energy_above_the_lowest_kcal_per_mol": 0.85}
{"conformer": "5", "shape": "C1-O2-C3-C4 -89°; O2-C3-C4-O5 47°; O5-C6-Si7-C8 -72°", "energy_above_the_lowest_kcal_per_mol": 0.99}

**COC[C@@H]1O[C@@H]1c1ccc(C#N)cc1**

{"conformer": "1", "shape": "C1-O2-C3-C4 -179°; O2-C3-C4-O5 163°; O5-C6-C7-C8 -173°", "energy_above_the_lowest_kcal_per_mol": 0.00}
{"conformer": "2", "shape": "C1-O2-C3-C4 -179°; O2-C3-C4-O5 166°; O5-C6-C7-C8 -176°", "energy_above_the_lowest_kcal_per_mol": 0.01}
{"conformer": "3", "shape": "C1-O2-C3-C4 -73°; O2-C3-C4-O5 175°; O5-C6-C7-C8 178°", "energy_above_the_lowest_kcal_per_mol": 0.34}
{"conformer": "4", "shape": "C1-O2-C3-C4 71°; O2-C3-C4-O5 -89°; O5-C6-C7-C8 4°", "energy_above_the_lowest_kcal_per_mol": 0.35}
{"conformer": "5", "shape": "C1-O2-C3-C4 179°; O2-C3-C4-O5 -87°; O5-C6-C7-C8 -178°", "energy_above_the_lowest_kcal_per_mol": 0.54}

**COC[C@@H]1O[C@@H]1c1ccc(C(F)(F)F)cc1**

{"conformer": "1", "shape": "C1-O2-C3-C4 -178°; O2-C3-C4-O5 162°; O5-C6-C7-C8 8°; C9-C10-C11-F12 45°", "energy_above_the_lowest_kcal_per_mol": 0.00}
{"conformer": "2", "shape": "C1-O2-C3-C4 71°; O2-C3-C4-O5 -89°; O5-C6-C7-C8 -175°; C9-C10-C11-F12 169°", "energy_above_the_lowest_kcal_per_mol": 0.25}
{"conformer": "3", "shape": "C1-O2-C3-C4 72°; O2-C3-C4-O5 -89°; O5-C6-C7-C8 5°; C9-C10-C11-F12 167°", "energy_above_the_lowest_kcal_per_mol": 0.26}
{"conformer": "4", "shape": "C1-O2-C3-C4 179°; O2-C3-C4-O5 -86°; O5-C6-C7-C8 -176°; C9-C10-C11-F12 -16°", "energy_above_the_lowest_kcal_per_mol": 0.48}
{"conformer": "5", "shape": "C1-O2-C3-C4 180°; O2-C3-C4-O5 -86°; O5-C6-C7-C8 4°; C9-C10-C11-F12 100°", "energy_above_the_lowest_kcal_per_mol": 0.48}

**COC[C@@H]1O[C@H]1c1ccc(C)cc1**

{"conformer": "1", "shape": "C1-O2-C3-C4 68°; O2-C3-C4-O5 -88°; O5-C6-C7-C8 22°", "energy_above_the_lowest_kcal_per_mol": 0.00}
{"conformer": "2", "shape": "C1-O2-C3-C4 176°; O2-C3-C4-O5 164°; O5-C6-C7-C8 -161°", "energy_above_the_lowest_kcal_per_mol": 0.52}
{"conformer": "3", "shape": "C1-O2-C3-C4 -67°; O2-C3-C4-O5 170°; O5-C6-C7-C8 -162°", "energy_above_the_lowest_kcal_per_mol": 0.54}
{"conformer": "4", "shape": "C1-O2-C3-C4 178°; O2-C3-C4-O5 -86°; O5-C6-C7-C8 22°", "energy_above_the_lowest_kcal_per_mol": 0.59}
{"conformer": "5", "shape": "C1-O2-C3-C4 72°; O2-C3-C4-O5 154°; O5-C6-C7-C8 -163°", "energy_above_the_lowest_kcal_per_mol": 1.73}